Enthalpies of homolysis, computed (gas phase, 298.15 K, from a machine-learned potential, ±2 kJ/mol):

N#Cc1ccc(CC(O)C(N)O)cc1

bond  radicals formed                                    enthalpy of homolysis (kJ/mol)
C-C   [C]#N + NC(O)C(O)Cc1cc[c]cc1                       559.7
C-H   N#Cc1[c]cc(CC(O)C(N)O)cc1 + hydrogen atom ([H])    478.5
C-H   N#Cc1c[c]c(CC(O)C(N)O)cc1 + hydrogen atom ([H])    474.2
O-H   N#Cc1ccc(CC([O])C(N)O)cc1 + hydrogen atom ([H])    448.9
O-H   N#Cc1ccc(CC(O)C(N)[O])cc1 + hydrogen atom ([H])    444.8
C-C   N#Cc1cc[c]cc1 + [CH2]C(O)C(N)O                     438.2
N-H   N#Cc1ccc(CC(O)C([NH])O)cc1 + hydrogen atom ([H])   429.0
C-O   N#Cc1ccc(C[CH]C(N)O)cc1 + hydroxyl radical ([OH])  412.5
C-O   N#Cc1ccc(CC(O)[CH]N)cc1 + hydroxyl radical ([OH])  398.5
C-H   N#Cc1ccc(CC(O)[C](N)O)cc1 + hydrogen atom ([H])    397.0
C-H   N#Cc1ccc(C[C](O)C(N)O)cc1 + hydrogen atom ([H])    394.9
C-H   N#Cc1ccc([CH]C(O)C(N)O)cc1 + hydrogen atom ([H])   378.0
C-N   N#Cc1ccc(CC(O)[CH]O)cc1 + amino radical ([NH2])    373.3
C-C   N#Cc1ccc(C[CH]O)cc1 + N[CH]O                       361.0
C-C   [CH2]c1ccc(C#N)cc1 + NC(O)[CH]O                    307.5

NC(=O)C(O)C(O)CC(F)F

bond  radicals formed                                 enthalpy of homolysis (kJ/mol)
C-F   NC(=O)C(O)C(O)C[CH]F + fluorine atom ([F])      506.9
N-H   [NH]C(=O)C(O)C(O)CC(F)F + hydrogen atom ([H])   487.4
O-H   NC(=O)C(O)C([O])CC(F)F + hydrogen atom ([H])    456.4
O-H   NC(=O)C([O])C(O)CC(F)F + hydrogen atom ([H])    455.4
C-N   amino radical ([NH2]) + O=[C]C(O)C(O)CC(F)F     434.4
C-H   NC(=O)C(O)C(O)[CH]C(F)F + hydrogen atom ([H])   432.0
C-H   NC(=O)C(O)C(O)C[C](F)F + hydrogen atom ([H])    425.9
C-O   NC(=O)C(O)[CH]CC(F)F + hydroxyl radical ([OH])  414.9
C-C   [CH2]C(O)C(O)C(N)=O + F[CH]F                    406.7
C-O   NC(=O)[CH]C(O)CC(F)F + hydroxyl radical ([OH])  392.3
C-H   NC(=O)C(O)[C](O)CC(F)F + hydrogen atom ([H])    388.8
C-C   NC(=O)C(O)[CH]O + [CH2]C(F)F                    378.9
C-C   N[C]=O + O[CH]C(O)CC(F)F                        364.7
C-H   NC(=O)[C](O)C(O)CC(F)F + hydrogen atom ([H])    362.6
C-C   NC(=O)[CH]O + O[CH]CC(F)F                       317.5

NC(=O)C(O)C(O)CCCO

bond  radicals formed                                  enthalpy of homolysis (kJ/mol)
N-H   [NH]C(=O)C(O)C(O)CCCO + hydrogen atom ([H])      483.5
O-H   NC(=O)C(O)C([O])CCCO + hydrogen atom ([H])       454.8
O-H   NC(=O)C([O])C(O)CCCO + hydrogen atom ([H])       442.6
O-H   NC(=O)C(O)C(O)CCC[O] + hydrogen atom ([H])       436.6
C-N   amino radical ([NH2]) + O=[C]C(O)C(O)CCCO        430.4
C-H   NC(=O)C(O)C(O)C[CH]CO + hydrogen atom ([H])      416.9
C-O   NC(=O)C(O)[CH]CCCO + hydroxyl radical ([OH])     410.1
C-H   NC(=O)C(O)C(O)[CH]CCO + hydrogen atom ([H])      406.9
C-O   [CH2]CCC(O)C(O)C(N)=O + hydroxyl radical ([OH])  405.3
C-H   NC(=O)C(O)C(O)CC[CH]O + hydrogen atom ([H])      396.2
C-O   NC(=O)[CH]C(O)CCCO + hydroxyl radical ([OH])     390.1
C-H   NC(=O)C(O)[C](O)CCCO + hydrogen atom ([H])       388.5
C-C   [CH2]C(O)C(O)C(N)=O + [CH2]CO                    383.5
C-C   NC(=O)C(O)[CH]O + [CH2]CCO                       372.3
C-C   [CH2]CC(O)C(O)C(N)=O + [CH2]O                    363.9
C-H   NC(=O)[C](O)C(O)CCCO + hydrogen atom ([H])       362.5
C-C   N[C]=O + O[CH]C(O)CCCO                           357.8
C-C   NC(=O)[CH]O + O[CH]CCCO                          320.6